Bond strengths, computed (gas phase, 298.15 K, ±1.9 kJ/mol)

NC(CO)CCc1ccccc1:

bond: radicals formed; bond dissociation enthalpy (kJ/mol)
C-N: [NH2] + OC[CH]CCc1ccccc1; 371
C-C: N[CH]CCc1ccccc1 + [CH2]O; 341
C-O: [CH2]C(N)CCc1ccccc1 + [OH]; 403
C-C: N[CH]CO + [CH2]Cc1ccccc1; 353
C-C: [CH2]C(N)CO + [CH2]c1ccccc1; 323
C-C: [CH2]CC(N)CO + [c]1ccccc1; 432
N-H: [NH]C(CO)CCc1ccccc1 + [H]; 426
C-H: N[C](CO)CCc1ccccc1 + [H]; 382
C-H: NC([CH]O)CCc1ccccc1 + [H]; 395
O-H: NC(C[O])CCc1ccccc1 + [H]; 442
C-H: NC([CH]Cc1ccccc1)CO + [H]; 416
C-H: NC(CO)C[CH]c1ccccc1 + [H]; 364
C-H: NC(CO)CCc1[c]cccc1 + [H]; 470
C-H: NC(CO)CCc1c[c]ccc1 + [H]; 470
C-H: NC(CO)CCc1cc[c]cc1 + [H]; 472

NC(CO)CF:

C-N: [NH2] + OC[CH]CF; 375
C-C: N[CH]CF + [CH2]O; 337
C-O: [CH2]C(N)CF + [OH]; 402
C-C: N[CH]CO + [CH2]F; 363
C-F: [CH2]C(N)CO + [F]; 473
N-H: [NH]C(CO)CF + [H]; 430
C-H: N[C](CO)CF + [H]; 382
C-H: NC([CH]O)CF + [H]; 392
O-H: NC(C[O])CF + [H]; 447
C-H: NC([CH]F)CO + [H]; 421

NC(CS)CC1CC1:

C-N: [NH2] + SC[CH]CC1CC1; 361
C-C: N[CH]CC1CC1 + [CH2]S; 325
C-S: [CH2]C(N)CC1CC1 + [SH]; 321
C-C: N[CH]CS + [CH2]C1CC1; 331
C-C: [CH2]C(N)CS + [CH]1CC1; 415
N-H: [NH]C(CS)CC1CC1 + [H]; 422
C-H: N[C](CS)CC1CC1 + [H]; 374
C-H: NC([CH]S)CC1CC1 + [H]; 392
S-H: NC(C[S])CC1CC1 + [H]; 363
C-H: NC([CH]C1CC1)CS + [H]; 407
C-H: NC(CS)C[C]1CC1 + [H]; 445
C-H: NC(CS)CC1[CH]C1 + [H]; 456

NC(CS)CC=O:

C-N: [NH2] + O=CC[CH]CS; 363
C-C: N[CH]CC=O + [CH2]S; 324
C-S: [CH2]C(N)CC=O + [SH]; 318
C-C: N[CH]CS + [CH2]C=O; 318
C-C: [CH2]C(N)CS + [CH]=O; 356
N-H: [NH]C(CS)CC=O + [H]; 426
C-H: N[C](CS)CC=O + [H]; 375
C-H: NC([CH]S)CC=O + [H]; 391
S-H: NC(C[S])CC=O + [H]; 365
C-H: NC([CH]C=O)CS + [H]; 390
C-H: NC(CS)C[C]=O + [H]; 377

NC(CS)CCO:

C-N: [NH2] + OCC[CH]CS; 369
C-C: N[CH]CCO + [CH2]S; 331
C-S: [CH2]C(N)CCO + [SH]; 317
C-C: N[CH]CS + [CH2]CO; 352
C-C: [CH2]C(N)CS + [CH2]O; 373
C-O: [CH2]CC(N)CS + [OH]; 402
N-H: [NH]C(CS)CCO + [H]; 430
C-H: N[C](CS)CCO + [H]; 380
C-H: NC([CH]S)CCO + [H]; 398
S-H: NC(C[S])CCO + [H]; 363
C-H: NC([CH]CO)CS + [H]; 422
C-H: NC(CS)C[CH]O + [H]; 386
O-H: NC(CS)CC[O] + [H]; 452

NC(CS)C[N+](=O)[O-]:

C-N: [NH2] + O=[N+]([O-])C[CH]CS; 360
C-C: N[CH]C[N+](=O)[O-] + [CH2]S; 311
C-S: [CH2]C(N)C[N+](=O)[O-] + [SH]; 319
C-C: N[CH]CS + [CH2][N+](=O)[O-]; 344
N-H: [NH]C(CS)C[N+](=O)[O-] + [H]; 424
C-H: N[C](CS)C[N+](=O)[O-] + [H]; 369
C-H: NC([CH]S)C[N+](=O)[O-] + [H]; 388
S-H: NC(C[S])C[N+](=O)[O-] + [H]; 365
C-H: NC([CH][N+](=O)[O-])CS + [H]; 405
C-N: [CH2]C(N)CS + O=[N+][O-]; 258